Distorted molecules, calculated forces (meV/Å, ±9) and positions (Å). Atoms in the order of the SMILES, hydrogens last

CO/C=C/C(=O)OCBr

Energy above the relaxed shape: 9060 meV

16
forces, positions
C -10579 -4032 -16401 1.607 -2.009 -1.695
O 7046 6475 15423 1.843 -1.350 -0.783
C -11012 -1523 -10461 1.162 -0.624 0.031
C 3256 -2036 -481 -0.239 -0.263 -0.446
C -182 2607 -3913 -1.161 0.534 0.335
O 2912 -2102 3195 -2.194 1.068 -0.194
O -3181 -345 2610 -0.387 0.991 1.368
C -7293 858 -13711 -1.155 1.764 2.311
Br 1323 4757 -736 -0.884 3.451 1.785
H 4563 -3079 -998 2.185 -2.447 -2.362
H -204 -93 -291 1.424 -1.219 -2.552
H 1641 288 2853 0.517 -2.427 -2.133
H 3766 3029 7936 1.391 -0.249 0.837
H 742 -315 1514 -0.605 -0.430 -1.504
H 3593 -2378 504 -2.437 1.930 2.144
H 3609 -2111 12955 -0.948 1.688 3.157

CCC[C@@H](CN)C(F)F

Energy above the relaxed shape: 4149 meV

22
forces, positions
C -2411 -3213 8215 1.766 2.532 0.634
C 4026 2246 5267 1.213 0.911 0.670
C -4880 1301 -4270 0.412 0.652 -0.452
C -2261 3975 3451 -0.171 -0.782 -0.486
C 1968 3047 3509 -1.363 -0.949 0.505
N 2595 -6236 1051 -1.660 -2.267 0.699
C 202 -479 -8167 -0.712 -1.143 -1.707
F 1998 -2347 2599 -1.626 -0.140 -2.440
F -1263 174 781 0.408 -1.191 -2.635
H 3065 993 -5882 2.286 2.592 -0.163
H -2599 -446 -2118 2.602 2.712 1.540
H 888 63 -303 0.855 3.141 0.761
H -1655 885 293 2.184 0.268 0.677
H 1723 147 -3267 0.613 0.779 1.784
H 593 -446 1858 0.739 0.901 -1.529
H 799 -1074 42 -0.469 1.395 -0.409
H 1400 -2401 541 0.690 -1.291 -0.254
H -445 -26 -2406 -1.073 -0.501 1.582
H 231 226 -261 -2.258 -0.430 0.165
H -2039 572 533 -2.401 -2.541 1.275
H -1310 2107 -2094 -0.910 -2.861 1.280
H -626 936 629 -1.114 -2.155 -1.877

C=C[C@@H](Br)OC/C=C/c1ccc(C)cc1

Energy above the relaxed shape: 459 meV

30
forces, positions
C -819 2337 1970 -5.122 0.112 1.898
C 1715 -427 -2077 -4.450 -0.446 0.951
C 1248 466 -609 -3.390 0.215 0.152
Br -108 -100 336 -3.922 0.177 -1.847
O -736 702 783 -3.148 1.490 0.531
C -1413 114 -784 -2.020 2.191 -0.030
C 1008 -225 2339 -0.769 1.503 0.232
C 1697 -684 158 -0.058 0.916 -0.712
C -740 582 701 1.249 0.212 -0.548
C -923 106 -1047 1.952 0.153 0.688
C 488 658 2282 3.128 -0.550 0.720
C 562 435 1254 3.681 -1.208 -0.367
C 514 -2060 -415 4.966 -1.913 -0.212
C -1011 -142 -2610 3.015 -1.114 -1.527
C 407 -395 171 1.807 -0.404 -1.648
H -364 -235 246 -5.855 -0.431 2.448
H -159 -827 -227 -4.944 1.169 2.179
H -256 -1007 -201 -4.599 -1.450 0.666
H -513 -451 115 -2.429 -0.306 0.061
H 36 -246 -24 -2.080 3.189 0.414
H 246 117 275 -2.221 2.263 -1.113
H -475 161 -1323 -0.430 1.438 1.311
H -395 47 -931 -0.403 0.960 -1.713
H 356 -226 -194 1.536 0.661 1.560
H -211 -266 -572 3.677 -0.522 1.678
H -219 298 301 5.310 -2.349 -1.167
H 49 617 -255 4.855 -2.792 0.464
H 143 509 272 5.782 -1.324 0.164
H -90 157 232 3.412 -1.605 -2.418
H -34 -19 -167 1.299 -0.359 -2.597

CP(C)CCc1ccncc1

Energy above the relaxed shape: 353 meV

25
forces, positions
C -1020 1719 262 -1.446 3.078 -0.258
P 378 -776 251 -1.272 1.388 0.325
C 754 1389 -658 -1.318 0.530 -1.301
C -996 395 467 0.573 1.413 0.664
C 1818 1202 -845 1.033 0.198 1.481
C -216 -1192 -246 0.855 -1.054 0.731
C -2095 -1629 548 1.674 -1.378 -0.368
C -623 -613 1134 1.403 -2.554 -1.082
N 375 1767 473 0.434 -3.459 -0.756
C -587 -1555 -619 -0.324 -3.087 0.306
C 336 1254 434 -0.177 -1.959 1.078
H 38 -41 -145 -0.702 3.371 -0.996
H 847 -417 158 -2.469 3.281 -0.668
H 127 -580 -489 -1.374 3.792 0.598
H 2 -892 184 -1.093 -0.506 -1.221
H -938 -341 525 -0.536 0.977 -1.984
H 137 -73 -144 -2.319 0.669 -1.713
H 65 -109 -14 0.723 2.323 1.258
H 207 -224 -147 1.111 1.557 -0.268
H -778 -104 922 0.555 0.184 2.422
H -444 -257 -124 2.110 0.364 1.700
H 1228 1155 -358 2.478 -0.796 -0.674
H 303 6 -542 2.037 -2.863 -1.882
H 302 283 43 -1.126 -3.800 0.531
H 780 -367 -1073 -0.856 -1.729 1.943

C[C@H]1CC[C@H](OC(F)(F)F)CC1

Energy above the relaxed shape: 1191 meV

25
forces, positions
C 2206 728 1216 0.681 -3.087 -0.306
C -2810 -97 695 0.804 -1.560 -0.299
C -1465 603 4679 -0.203 -0.942 -1.319
C -372 -313 -1936 -0.139 0.581 -1.299
C 1593 1566 97 -0.374 1.096 0.060
O -2599 -1147 1079 -0.121 2.634 -0.052
C 1842 885 -1640 -1.144 3.326 0.584
F -413 -1068 -201 -0.862 4.649 0.450
F 529 -13 -436 -2.385 3.105 0.125
F -22 -479 1678 -1.190 3.077 1.855
C -3606 3075 558 0.684 0.526 1.044
C -1039 -4075 -2460 0.564 -0.894 1.142
H 243 -77 -710 0.848 -3.530 -1.264
H -706 298 -681 1.425 -3.529 0.415
H -1626 -477 626 -0.275 -3.371 0.002
H 2547 504 -465 1.710 -1.255 -0.679
H 570 -1323 -3278 -0.025 -1.284 -2.246
H 905 270 -536 -1.239 -1.268 -0.989
H 671 -39 796 -0.879 0.962 -2.055
H -316 123 75 0.868 0.879 -1.631
H -429 187 147 -1.374 0.904 0.408
H 1846 423 -129 1.584 0.900 0.681
H 900 72 52 0.352 0.990 1.984
H 632 786 -52 -0.446 -1.288 1.438
H 919 -411 825 1.238 -1.330 1.827

C=C(CO/C=C\COC)c1ccc(Cl)cc1

Energy above the relaxed shape: 167 meV

31
forces, positions
C -26 -14 -20 2.358 1.784 -1.217
C 26 -8 32 1.861 0.642 -0.726
C -28 -7 3 2.536 -0.009 0.452
O 21 -6 -10 1.623 -0.349 1.488
C -10 26 16 1.078 0.735 2.114
C 17 -11 -20 -0.108 0.685 2.718
C 3 8 16 -1.016 -0.505 2.717
O -6 7 -13 -2.336 -0.168 2.331
C -2 27 -2 -2.416 0.167 0.962
C 81 -75 50 0.685 -0.036 -1.309
C -25 -29 -7 -0.288 0.687 -2.006
C -8 39 -7 -1.380 0.056 -2.585
C 0 27 -13 -1.512 -1.321 -2.460
Cl -4 -4 5 -2.873 -2.115 -3.172
C 94 -115 77 -0.576 -2.064 -1.757
C 1699 -1385 1313 0.510 -1.418 -1.178
H 1 7 -2 1.955 2.249 -2.105
H 19 16 8 3.203 2.265 -0.746
H 10 3 5 3.314 0.653 0.838
H 5 28 9 3.003 -0.950 0.164
H -9 -9 -1 1.698 1.627 2.122
H 0 8 9 -0.440 1.569 3.245
H 4 -11 -6 -0.612 -1.281 2.060
H 1 0 -3 -1.106 -0.916 3.722
H 1 -2 1 -2.058 -0.655 0.334
H -11 -26 7 -1.829 1.060 0.729
H 9 -2 0 -3.463 0.358 0.741
H 0 -5 3 -0.204 1.762 -2.080
H 15 -11 9 -2.131 0.623 -3.117
H -3 23 -8 -0.700 -3.133 -1.657
H -1874 1503 -1456 1.296 -2.063 -0.565

COC[C@@](N)(C#N)CC(C)(C)C

Energy above the relaxed shape: 813 meV

30
forces, positions
C 1616 1097 706 3.869 1.918 0.457
O -734 -182 73 2.721 1.308 0.922
C 695 -288 -43 1.822 1.017 -0.123
C -1542 1136 -102 0.607 0.353 0.471
N -788 98 1115 1.037 -0.845 1.162
C 6499 -10132 -9129 -0.079 1.427 1.358
N -5667 8921 8804 -0.512 2.109 2.056
C 153 -245 -318 -0.354 0.069 -0.717
C 190 417 507 -1.615 -0.821 -0.537
C -345 -267 -356 -1.260 -2.299 -0.455
C -794 -22 -993 -2.398 -0.416 0.720
C 328 1827 666 -2.503 -0.614 -1.759
H -182 70 -71 4.438 1.282 -0.232
H -526 -318 -655 4.521 2.126 1.340
H -150 -515 -76 3.686 2.912 0.003
H -86 230 -6 1.548 1.915 -0.673
H -102 49 70 2.294 0.313 -0.823
H -163 -116 -318 1.748 -0.569 1.846
H 791 258 -590 0.247 -1.214 1.724
H -77 -165 -15 0.276 -0.389 -1.485
H 39 -160 397 -0.663 1.032 -1.157
H 142 -140 340 -0.638 -2.531 0.390
H 25 -23 -101 -0.709 -2.607 -1.342
H 317 227 57 -2.179 -2.907 -0.409
H 568 -261 909 -1.856 -0.598 1.612
H 180 166 39 -3.323 -1.007 0.763
H -18 -33 -132 -2.665 0.641 0.727
H -868 -501 45 -3.355 -1.243 -1.709
H 77 -939 -93 -2.820 0.462 -1.790
H 424 -183 -733 -1.971 -0.827 -2.659